## Calculated bond dissociation enthalpy by substituent (gas phase, 298.15 K, ±0.5 kcal/mol)

| substituent | molecule | product | bond dissociation enthalpy (kcal/mol) |
| --- | --- | --- | --- |
| tert-butyl | CC(C)(C)c1ccccc1C(N)=O | CC(C)(C)c1c[c]ccc1C(N)=O + [H] | 112.5 |
| acetamido | CC(=O)Nc1ccccc1C(N)=O | CC(=O)Nc1c[c]ccc1C(N)=O + [H] | 112.6 |
| ethyl | CCc1ccccc1C(N)=O | CCc1c[c]ccc1C(N)=O + [H] | 112.6 |
| methyl | Cc1ccccc1C(N)=O | Cc1c[c]ccc1C(N)=O + [H] | 112.7 |
| methoxy | COc1ccccc1C(N)=O | COc1c[c]ccc1C(N)=O + [H] | 112.7 |
| phenyl | NC(=O)c1ccccc1-c1ccccc1 | NC(=O)c1cc[c]cc1-c1ccccc1 + [H] | 112.8 |
| aminomethyl | NCc1ccccc1C(N)=O | NCc1c[c]ccc1C(N)=O + [H] | 112.8 |
| methylthio | CSc1ccccc1C(N)=O | CSc1c[c]ccc1C(N)=O + [H] | 112.9 |
| H | carbamoylbenzene (NC(=O)c1ccccc1) | NC(=O)c1cc[c]cc1 + [H] | 112.9 |
| carboxy | NC(=O)c1ccccc1C(=O)O | NC(=O)c1cc[c]cc1C(=O)O + [H] | 113.2 |
| ethynyl | C#Cc1ccccc1C(N)=O | C#Cc1c[c]ccc1C(N)=O + [H] | 113.2 |
| cyano | N#Cc1ccccc1C(N)=O | N#Cc1c[c]ccc1C(N)=O + [H] | 113.7 |